Reaction enthalpies from bond strengths, calculated (gas phase, 298.15 K, bond dissociation enthalpies in kJ/mol, ±2 kJ/mol)

CC#CC(O)COC + N -> CC#CC(O)CN + CO: ΔH 3 kJ/mol
  broken: C-O in CC#CC(O)COC 367, N-H in N 449
  formed: C-N in CC#CC(O)CN 375, O-H in CO 438

CNC1(S)CC1CO + ClCl -> OCC1CC1(S)NCCl + Cl: ΔH -133 kJ/mol
  broken: C-H in CNC1(S)CC1CO 397, Cl-Cl in ClCl 242
  formed: C-Cl in OCC1CC1(S)NCCl 341, H-Cl in Cl 431